**Isomers (computed, gas phase, 298.15 K)**

C8H8N2 (±1.9 kJ/mol)

isomer: relative enthalpy (kJ/mol)
C#Cc1nccc(CC)n1: 168.5
Cc1cccc(C=[N+]=[N-])c1: 128.8
C#Cc1cc(C)cc(N)n1: 120.7
N#CCc1ccc(N)cc1: 0.0
N#CCC1=CCC[C@H]1C#N: 76.9
C#Cc1cccnc1CN: 170.0

C6H6O3 (±0.8 kJ/mol)

C#C[C@H]1O[C@H]1CC(=O)O: 0.0
C#C[C@H]1O[C@@H]1CC(=O)O: 3.6

C5H7NO4 (±0.8 kJ/mol)

CCC(=O)/C=C(\O)[N+](=O)[O-]: 0.0
CCC(=O)/C=C(/O)[N+](=O)[O-]: 39.2